Calculated geometry (gas phase, Å, at the energy minimum)

26
C12H8N4OS
N -0.0249 0.4464 4.7992
H -0.7725 1.4434 -4.6999
H 0.5338 2.0774 -0.6729
N 0.5208 1.2201 5.7718
S 1.7251 1.9155 3.7396
C -0.0571 -1.8563 0.3860
C 0.1576 1.4176 -1.4379
H 0.0552 2.9473 -2.9072
C -0.7766 -0.2827 -3.4535
N 1.4344 2.0265 5.3954
C 0.5287 0.7101 3.6414
H 0.1454 -2.2801 1.3607
C 0.1750 -0.5174 0.1574
H -0.6376 -0.5849 2.5963
C -0.7382 -2.1859 -1.8931
C -0.5736 1.0458 -3.7151
C -0.5091 -2.7015 -0.6460
C -0.1038 1.8997 -2.6950
O 1.5489 1.1777 1.1635
C 0.6927 0.3196 1.2723
C -0.0447 0.0458 -1.1372
H -1.0887 -2.8227 -2.6945
N 0.1370 0.0515 2.5051
H -0.6673 -3.7512 -0.4465
H -1.1395 -0.9486 -4.2252
C -0.5209 -0.8129 -2.1650
SMILES: O=C(Nc1nnns1)c1cccc2ccccc12

14
C3HN7O2S
N 2.0503 0.4316 -3.4931
C 0.5793 0.0043 -1.6862
N -1.4429 -0.0836 3.7749
N 0.0976 -0.4179 -2.8264
S 2.1094 0.7307 -1.8377
N 0.9690 -0.1542 -3.8315
N -1.7583 -0.5933 1.6833
C 0.3356 0.2780 0.6793
N -0.1364 -0.1550 -0.5218
N -2.2391 -0.6158 2.9742
O 1.3997 0.8273 0.8414
H -1.0400 -0.6045 -0.5790
C -0.6115 -0.0020 1.7963
O -0.3127 0.3545 3.0261
SMILES: O=C(Nc1nnns1)c1nnno1

29
C12H6ClN5O4S
C -0.8144 2.6953 -1.5390
C 0.0514 -1.6651 -0.5067
O -1.8829 3.6070 0.3797
N -0.3949 1.9706 -3.5660
O 0.0117 2.3889 0.5907
C -1.0010 2.9643 -0.1065
O -1.1930 3.6297 -2.4207
H 1.6450 1.0750 2.3560
N -0.8818 3.1268 -3.6928
N -0.5547 2.3449 4.3262
C -0.3256 1.6368 -2.2359
Cl 0.6532 -2.3293 -3.1109
H 1.3487 -5.1040 0.7450
C -0.0097 -2.0082 0.8486
H 0.7053 -0.1027 -2.4964
H 0.4104 -3.4631 2.3591
N 0.4989 1.6554 4.0421
C 0.9867 -4.1452 0.4038
C -0.4895 -0.3061 -0.8283
S -1.2765 3.0089 2.9627
H -0.4391 -1.2878 1.5300
O -1.3798 0.1842 -0.1647
N 0.1336 0.3988 -1.8349
H 1.4285 -4.5445 -1.6653
C 0.5810 -2.6042 -1.3955
C 1.0407 -3.8373 -0.9478
C 0.7878 1.6195 2.7151
C 0.4601 -3.2280 1.3064
C -0.1002 2.3197 1.9456
SMILES: O=C(Nc1nnoc1C(=O)Oc1cnns1)c1ccccc1Cl

41
C12H17N7O4S
H 0.0497 5.1355 0.7829
H 0.3396 -0.0655 2.1913
H 1.8964 0.5114 -2.1740
O 0.8661 2.5569 -1.2323
N 0.3391 -3.8580 1.4452
H 1.9571 0.8576 0.4289
H 1.5816 4.2669 0.6425
N -1.6647 -5.1954 1.4307
H 0.2991 0.6874 -2.8775
C -2.3521 3.5217 -0.0946
H -2.2464 3.5876 0.9746
O -1.8152 -6.5286 1.7278
C 1.4558 -1.7237 -0.6458
H -0.7337 -0.2092 0.8185
O -1.3318 -2.4833 0.7610
C 0.4938 4.1547 0.6067
N -3.0664 3.2779 -2.4211
N -1.7938 3.4051 -2.3130
C -0.1601 -2.6420 0.9995
N 0.9482 0.9424 0.4702
S -3.8135 3.3293 -0.9083
N 0.2689 -6.1593 1.9934
C 0.5653 -1.1267 -1.7362
C 0.8303 0.3547 -1.9853
C -1.3455 3.5464 -1.0249
H 0.4773 4.4876 -1.4840
H 0.4154 2.4208 1.4204
H 2.4395 -1.2509 -0.6907
H 1.6248 -2.7847 -0.8425
C 0.9099 -1.5847 0.7885
O 0.0335 3.2974 1.6256
C -0.3886 -5.0094 1.6022
H -0.4874 -1.2987 -1.4983
C 0.1308 3.7086 -0.8020
H 1.3219 -3.9489 1.6368
H 1.7343 -1.7903 1.4772
H -0.6708 1.2607 -0.7469
C 0.4184 1.2784 -0.8529
C 0.3162 -0.2064 1.1093
N -0.6006 -7.0645 2.0647
H 0.7576 -1.6588 -2.6679
SMILES: O=C(Nc1nnon1)[C@H]1CCC[C@H](O[C@H](CO)c2csnn2)NC1

41
C12H17N7O4S
C -1.0262 -1.2446 0.9960
C -2.1859 2.7150 0.0584
H 0.2903 -1.2286 -0.7101
H -2.4222 0.4379 2.5649
C -2.3366 -0.5329 0.6683
H -1.0428 1.5560 -1.1852
N -1.9664 3.0401 -4.4889
O 1.3132 -1.1285 1.0714
S 2.8764 -4.0268 -2.4545
H 2.8296 -0.3706 -0.1322
H -2.3993 -0.3046 -0.3977
O -2.8973 3.9161 -3.9933
O 3.2895 -2.7538 2.1703
H -0.8279 -1.1591 2.0670
H 2.3546 -2.7391 2.3959
H 1.0450 0.9650 -0.4208
O -2.9850 3.6106 0.2013
H 4.0617 -1.9186 -2.0613
H -3.5870 1.0610 1.4181
H 0.4265 2.4765 1.0252
N -2.9716 3.7841 -2.6268
C -2.5556 0.7193 1.5174
H 4.5543 -1.6745 1.0309
H 0.1660 1.1015 2.0825
H -1.0933 -2.3104 0.7824
C -1.6349 1.9182 1.2331
N -1.4750 2.3944 -3.5293
C -2.0950 2.8530 -2.3797
N 1.5865 -3.4411 -0.4424
C 3.2871 -2.5764 -1.7046
C 3.5676 -1.5625 1.4781
C 0.2021 -0.7373 0.2608
H -1.7410 2.6069 2.0723
H -3.1585 -1.2173 0.8804
N 0.1696 0.6841 0.0001
C -0.1475 1.5568 1.1391
C 2.5381 -1.2920 0.3899
H 3.5811 -0.6993 2.1501
N -1.7375 2.3031 -1.1815
N 1.6679 -4.3631 -1.3359
C 2.4792 -2.4188 -0.6094
SMILES: O=C(Nc1nnon1)[C@H]1CCC[C@H](O[C@@H](CO)c2csnn2)NC1

41
C12H17N7O4S
C -1.0219 -0.4954 0.2746
N 5.9296 2.9832 0.1952
H -0.4956 1.5675 0.1234
N 3.9263 1.7716 -0.1547
S -3.6941 -4.4330 1.4004
O 1.8581 2.5333 -0.6882
H 1.0122 1.7459 1.9324
C -3.0220 -2.5898 -0.1159
N 4.1076 4.1678 -0.3166
C -4.0953 -2.9865 0.6413
C 1.7623 -0.1285 1.1741
H 0.1201 -1.9335 -0.6387
H 2.6602 -0.0120 1.7854
C -2.8890 -1.3590 -0.9727
C 0.9169 -0.1090 -1.2549
C 4.5818 2.9741 -0.1092
N -1.9595 -3.4529 -0.0351
N -0.1257 -0.9631 -0.7424
H -1.4523 1.1579 1.5260
N 6.2949 4.1859 0.1779
C -4.2114 -0.8515 -1.5118
H 1.3021 -0.5664 -2.1658
O 5.2119 4.9652 -0.1323
C 0.6453 0.7327 1.7613
C 2.1068 0.1617 -0.2955
H -2.2311 -1.6114 -1.8080
H 1.4853 -1.1815 1.2353
H 4.4967 0.9687 0.0472
H -4.0021 -0.0506 -2.2245
C 2.5743 1.5983 -0.4251
H -5.0373 -2.4767 0.7473
O -5.0649 -0.3916 -0.4796
H 0.3967 0.3227 2.7421
H -4.7380 -1.6512 -2.0296
H 0.4843 0.8448 -1.5462
H -1.1067 -1.2708 1.0424
H -4.5475 0.2430 0.0251
H 2.9393 -0.4942 -0.5653
O -2.3409 -0.2651 -0.2526
N -2.1563 -4.4731 0.7260
C -0.6210 0.8223 0.9074
SMILES: O=C(Nc1nnon1)[C@H]1CCC[C@@H](O[C@H](CO)c2csnn2)NC1